**Calculated reaction enthalpies from bond strengths (gas phase, 298.15 K, bond dissociation enthalpies in kJ/mol, machine-learned potential, ±2 kJ/mol)**

C=CC=C(C=O)CC#N + hydrogen peroxide, OO → C=CC=C(O)C=O + N#CCO
Broken: C-C in C=CC=C(C=O)CC#N 402.0, O-O in hydrogen peroxide, OO 209.5
Formed: C-O in C=CC=C(O)C=O 489.4, C-O in N#CCO 348.4
ΔH = 611.5 - 837.8 = -226.3 kJ/mol

C=CC=C(C=O)COC + chlorine, ClCl → C=CC=C(C=O)COCCl + hydrogen chloride, Cl
Broken: C-H in C=CC=C(C=O)COC 403.8, Cl-Cl in chlorine, ClCl 242.0
Formed: C-Cl in C=CC=C(C=O)COCCl 343.3, H-Cl in hydrogen chloride, Cl 431.1
ΔH = 645.8 - 774.4 = -128.6 kJ/mol

C=CC=C(C=O)Cc1ccccc1 + hydrogen bromide, Br → C=CC=C(Br)C=O + toluene, Cc1ccccc1
Broken: C-C in C=CC=C(C=O)Cc1ccccc1 386.7, Br-H in hydrogen bromide, Br 364.7
Formed: C-Br in C=CC=C(Br)C=O 342.8, C-H in toluene, Cc1ccccc1 374.7
ΔH = 751.4 - 717.5 = 33.9 kJ/mol